# Calculated bond strengths (gas phase, 298.15 K, some bonds left out, from a machine-learned potential, ±0.5 kcal/mol)

## CC(=O)OCC(=O)Br

{"bond": "C-O", "radicals_formed": "acetyl radical (C[C]=O) + [O]CC(=O)Br", "bond_dissociation_enthalpy_kcal_per_mol": 101.3}
{"bond": "C-H", "radicals_formed": "[CH2]C(=O)OCC(=O)Br + hydrogen atom ([H])", "bond_dissociation_enthalpy_kcal_per_mol": 98.7}
{"bond": "C-C", "radicals_formed": "methyl radical ([CH3]) + O=[C]OCC(=O)Br", "bond_dissociation_enthalpy_kcal_per_mol": 97.1}
{"bond": "C-H", "radicals_formed": "CC(=O)O[CH]C(=O)Br + hydrogen atom ([H])", "bond_dissociation_enthalpy_kcal_per_mol": 91.1}
{"bond": "C-O", "radicals_formed": "CC([O])=O + [CH2]C(=O)Br", "bond_dissociation_enthalpy_kcal_per_mol": 82.0}
{"bond": "C-Br", "radicals_formed": "CC(=O)OC[C]=O + bromine atom ([Br])", "bond_dissociation_enthalpy_kcal_per_mol": 69.4}

## CSCC=CNC(C)=O

{"bond": "C-H", "radicals_formed": "CSCC=[C]NC(C)=O + hydrogen atom ([H])", "bond_dissociation_enthalpy_kcal_per_mol": 112.0}
{"bond": "C-N", "radicals_formed": "[CH]=CCSC + CC([NH])=O", "bond_dissociation_enthalpy_kcal_per_mol": 111.0}
{"bond": "C-H", "radicals_formed": "CSC[C]=CNC(C)=O + hydrogen atom ([H])", "bond_dissociation_enthalpy_kcal_per_mol": 109.6}
{"bond": "C-H", "radicals_formed": "[CH2]C(=O)NC=CCSC + hydrogen atom ([H])", "bond_dissociation_enthalpy_kcal_per_mol": 100.1}
{"bond": "C-C", "radicals_formed": "[CH2]SC + [CH]=CNC(C)=O", "bond_dissociation_enthalpy_kcal_per_mol": 96.0}
{"bond": "C-H", "radicals_formed": "[CH2]SCC=CNC(C)=O + hydrogen atom ([H])", "bond_dissociation_enthalpy_kcal_per_mol": 94.8}
{"bond": "N-H", "radicals_formed": "CSCC=C[N]C(C)=O + hydrogen atom ([H])", "bond_dissociation_enthalpy_kcal_per_mol": 94.1}
{"bond": "C-C", "radicals_formed": "CSCC=CN[C]=O + methyl radical ([CH3])", "bond_dissociation_enthalpy_kcal_per_mol": 89.6}
{"bond": "C-N", "radicals_formed": "CSCC=C[NH] + acetyl radical (C[C]=O)", "bond_dissociation_enthalpy_kcal_per_mol": 82.6}
{"bond": "C-H", "radicals_formed": "CS[CH]C=CNC(C)=O + hydrogen atom ([H])", "bond_dissociation_enthalpy_kcal_per_mol": 82.1}
{"bond": "C-S", "radicals_formed": "methyl radical ([CH3]) + CC(=O)NC=CC[S]", "bond_dissociation_enthalpy_kcal_per_mol": 74.5}
{"bond": "C-S", "radicals_formed": "C[S] + [CH2]C=CNC(C)=O", "bond_dissociation_enthalpy_kcal_per_mol": 57.7}

## C#CCNCC

{"bond": "C-H", "radicals_formed": "[C]#CCNCC + hydrogen atom ([H])", "bond_dissociation_enthalpy_kcal_per_mol": 132.4}
{"bond": "C-C", "radicals_formed": "[C]#C + [CH2]NCC", "bond_dissociation_enthalpy_kcal_per_mol": 116.6}
{"bond": "C-H", "radicals_formed": "C#CCNC[CH2] + hydrogen atom ([H])", "bond_dissociation_enthalpy_kcal_per_mol": 101.7}
{"bond": "N-H", "radicals_formed": "C#CC[N]CC + hydrogen atom ([H])", "bond_dissociation_enthalpy_kcal_per_mol": 96.2}
{"bond": "C-H", "radicals_formed": "C#CCN[CH]C + hydrogen atom ([H])", "bond_dissociation_enthalpy_kcal_per_mol": 92.9}
{"bond": "C-N", "radicals_formed": "C#CC[NH] + ethyl radical ([CH2]C)", "bond_dissociation_enthalpy_kcal_per_mol": 83.9}
{"bond": "C-C", "radicals_formed": "C#CCN[CH2] + methyl radical ([CH3])", "bond_dissociation_enthalpy_kcal_per_mol": 83.7}
{"bond": "C-H", "radicals_formed": "C#C[CH]NCC + hydrogen atom ([H])", "bond_dissociation_enthalpy_kcal_per_mol": 81.3}
{"bond": "C-N", "radicals_formed": "C#C[CH2] + CC[NH]", "bond_dissociation_enthalpy_kcal_per_mol": 70.7}

## CN(C)C1C=CNC=C1

{"bond": "C-H", "radicals_formed": "CN(C)C1[C]=CNC=C1 + hydrogen atom ([H])", "bond_dissociation_enthalpy_kcal_per_mol": 112.3}
{"bond": "C-H", "radicals_formed": "CN(C)C1C=[C]NC=C1 + hydrogen atom ([H])", "bond_dissociation_enthalpy_kcal_per_mol": 110.9}
{"bond": "C-H", "radicals_formed": "[CH2]N(C)C1C=CNC=C1 + hydrogen atom ([H])", "bond_dissociation_enthalpy_kcal_per_mol": 91.0}
{"bond": "N-H", "radicals_formed": "CN(C)C1C=C[N]C=C1 + hydrogen atom ([H])", "bond_dissociation_enthalpy_kcal_per_mol": 84.0}
{"bond": "C-N", "radicals_formed": "methyl radical ([CH3]) + C[N]C1C=CNC=C1", "bond_dissociation_enthalpy_kcal_per_mol": 79.7}
{"bond": "C-H", "radicals_formed": "CN(C)[C]1C=CNC=C1 + hydrogen atom ([H])", "bond_dissociation_enthalpy_kcal_per_mol": 74.4}
{"bond": "C-N", "radicals_formed": "C[N]C + [CH]1C=CNC=C1", "bond_dissociation_enthalpy_kcal_per_mol": 53.3}